Bond dissociation enthalpies (calculated, gas phase, 298.15 K, some bonds left out, from a machine-learned potential, ±0.7 kcal/mol):

OB(O)c1ccc(Cl)c(OC(c2ccnnn2)C(F)(F)F)c1:

bond: radicals formed; bond dissociation enthalpy (kcal/mol)
C-O: [O]c1cc(B(O)O)ccc1Cl + FC(F)(F)[CH]c1ccnnn1; 56.0
C-C: OB(O)c1ccc(Cl)c(O[CH]c2ccnnn2)c1 + F[C](F)F; 80.3
C-H: OB(O)c1ccc(Cl)c(O[C](c2ccnnn2)C(F)(F)F)c1 + hydrogen atom ([H]); 93.1
C-C: OB(O)c1ccc(Cl)c(O[CH]C(F)(F)F)c1 + [c]1ccnnn1; 96.2
C-Cl: OB(O)c1cc[c]c(OC(c2ccnnn2)C(F)(F)F)c1 + chlorine atom ([Cl]); 97.1
C-O: OB(O)c1c[c]c(Cl)cc1 + [O]C(c1ccnnn1)C(F)(F)F; 104.8
C-H: OB(O)c1ccc(Cl)c(OC(c2c[c]nnn2)C(F)(F)F)c1 + hydrogen atom ([H]); 108.3
C-H: OB(O)c1[c]cc(Cl)c(OC(c2ccnnn2)C(F)(F)F)c1 + hydrogen atom ([H]); 111.7
C-H: OB(O)c1[c]c(OC(c2ccnnn2)C(F)(F)F)c(Cl)cc1 + hydrogen atom ([H]); 112.9
C-H: OB(O)c1ccc(Cl)c(OC(c2[c]cnnn2)C(F)(F)F)c1 + hydrogen atom ([H]); 113.2
C-H: OB(O)c1c[c]c(Cl)c(OC(c2ccnnn2)C(F)(F)F)c1 + hydrogen atom ([H]); 114.4
O-H: [O]B(O)c1ccc(Cl)c(OC(c2ccnnn2)C(F)(F)F)c1 + hydrogen atom ([H]); 116.8
C-B: O[B]O + FC(F)(F)C(Oc1c[c]ccc1Cl)c1ccnnn1; 118.7
C-F: OB(O)c1ccc(Cl)c(OC([C](F)F)c2ccnnn2)c1 + fluorine atom ([F]); 126.6
B-O: hydroxyl radical ([OH]) + O[B]c1ccc(Cl)c(OC(c2ccnnn2)C(F)(F)F)c1; 149.7

OB(O)c1cccc(CCCC2CCCCCCC2)c1:

C-C: [CH2]c1cccc(B(O)O)c1 + [CH2]CC1CCCCCCC1; 77.5
C-C: [CH2]CCc1cccc(B(O)O)c1 + [CH]1CCCCCCC1; 85.2
C-H: OB(O)c1cccc([CH]CCC2CCCCCCC2)c1 + hydrogen atom ([H]); 88.0
C-C: [CH2]Cc1cccc(B(O)O)c1 + [CH2]C1CCCCCCC1; 89.4
C-H: OB(O)c1cccc(CCC[C]2CCCCCCC2)c1 + hydrogen atom ([H]); 93.8
C-H: OB(O)c1cccc(CCCC2[CH]CCCCCC2)c1 + hydrogen atom ([H]); 94.4
C-H: OB(O)c1cccc(CCCC2C[CH]CCCCC2)c1 + hydrogen atom ([H]); 95.7
C-H: OB(O)c1cccc(CCCC2CCC[CH]CCC2)c1 + hydrogen atom ([H]); 95.8
C-H: OB(O)c1cccc(CCCC2CC[CH]CCCC2)c1 + hydrogen atom ([H]); 95.9
C-H: OB(O)c1cccc(CC[CH]C2CCCCCCC2)c1 + hydrogen atom ([H]); 97.4
C-H: OB(O)c1cccc(C[CH]CC2CCCCCCC2)c1 + hydrogen atom ([H]); 98.0
C-C: OB(O)c1c[c]ccc1 + [CH2]CCC1CCCCCCC1; 103.0
C-H: OB(O)c1[c]c(CCCC2CCCCCCC2)ccc1 + hydrogen atom ([H]); 110.0
C-H: OB(O)c1cc[c]c(CCCC2CCCCCCC2)c1 + hydrogen atom ([H]); 112.2
C-H: OB(O)c1c[c]cc(CCCC2CCCCCCC2)c1 + hydrogen atom ([H]); 112.2
C-H: OB(O)c1[c]ccc(CCCC2CCCCCCC2)c1 + hydrogen atom ([H]); 113.1
O-H: [O]B(O)c1cccc(CCCC2CCCCCCC2)c1 + hydrogen atom ([H]); 115.5
C-B: O[B]O + [c]1cccc(CCCC2CCCCCCC2)c1; 117.2
B-O: hydroxyl radical ([OH]) + O[B]c1cccc(CCCC2CCCCCCC2)c1; 149.1

OB(O)c1cccc2cncnc12:

C-H: OB(O)c1cccc2[c]ncnc12 + hydrogen atom ([H]); 105.8
C-H: OB(O)c1cccc2cn[c]nc12 + hydrogen atom ([H]); 109.2
C-H: OB(O)c1[c]ccc2cncnc12 + hydrogen atom ([H]); 112.9
C-H: OB(O)c1c[c]cc2cncnc12 + hydrogen atom ([H]); 113.0
C-H: OB(O)c1cc[c]c2cncnc12 + hydrogen atom ([H]); 113.2
O-H: [O]B(O)c1cccc2cncnc12 + hydrogen atom ([H]); 117.9
C-B: O[B]O + [c]1cccc2cncnc12; 126.4
B-O: hydroxyl radical ([OH]) + O[B]c1cccc2cncnc12; 151.0

OB(O)c1ccccc1C#Cn1ncnc1C(F)(F)F:

C-C: OB(O)c1ccccc1C#Cn1[c]ncn1 + F[C](F)F; 110.5
C-H: OB(O)c1c[c]ccc1C#Cn1ncnc1C(F)(F)F + hydrogen atom ([H]); 112.8
C-H: OB(O)c1cc[c]cc1C#Cn1ncnc1C(F)(F)F + hydrogen atom ([H]); 113.0
C-H: OB(O)c1[c]cccc1C#Cn1ncnc1C(F)(F)F + hydrogen atom ([H]); 113.3
C-H: OB(O)c1ccc[c]c1C#Cn1ncnc1C(F)(F)F + hydrogen atom ([H]); 113.8
O-H: [O]B(O)c1ccccc1C#Cn1ncnc1C(F)(F)F + hydrogen atom ([H]); 115.4
C-F: OB(O)c1ccccc1C#Cn1ncnc1[C](F)F + fluorine atom ([F]); 118.7
C-H: OB(O)c1ccccc1C#Cn1n[c]nc1C(F)(F)F + hydrogen atom ([H]); 119.5
C-B: O[B]O + FC(F)(F)c1ncnn1C#Cc1[c]cccc1; 119.9
C-C: OB(O)c1[c]cccc1 + [C]#Cn1ncnc1C(F)(F)F; 137.3
B-O: hydroxyl radical ([OH]) + O[B]c1ccccc1C#Cn1ncnc1C(F)(F)F; 150.5